**Isomers of C7H8O2, computed (isolated molecules, 298.15 K, ±0.4 kcal/mol)**

isomer: relative enthalpy (kcal/mol)
O=C1C=CC=C[C@H]1CO: 0.0
C=C/C=C(/C=O)C(C)=O: 9.0
CC#C/C(O)=C/C(C)=O: 16.9
CC#C/C=C/C(=O)OC: 22.1
CC#C[C@H]1O[C@H]1C(C)=O: 46.0